Bond dissociation enthalpies of O=CC(=O)CCC(=O)C(=O)O (calculated, gas phase, 298.15 K, some bonds left out, ±0.5 kcal/mol):

bond: radicals formed | bond dissociation enthalpy (kcal/mol)
- C-O: O=[C]C(=O)CCC(=O)C=O + [OH] | 108.2
- C-H: O=CC(=O)C[CH]C(=O)C(=O)O + [H] | 92.5
- C-H: O=CC(=O)[CH]CC(=O)C(=O)O + [H] | 91.9
- C-H: O=[C]C(=O)CCC(=O)C(=O)O + [H] | 89.1
- C-C: [CH2]CC(=O)C=O + O=[C]C(=O)O | 88.6
- C-C: O=[C]C=O + [CH2]CC(=O)C(=O)O | 84.2
- C-C: O=[C]CCC(=O)C=O + O=[C]O | 81.9
- C-C: [CH2]C(=O)C=O + [CH2]C(=O)C(=O)O | 76.3
- C-C: [CH]=O + O=[C]CCC(=O)C(=O)O | 73.6